Reaction thermochemistry, computed (gas phase, 298.15 K, ±0.03 eV)

| reaction | reaction enthalpy (eV) |
| --- | --- |
| acetylene, C#C + Cc1nnon1 = C#Cc1nnon1 + methane, C | 0.020 |
| CN1CCN(F)C(Cl)C1 + hydrogen chloride, Cl = CN1CCN(F)CC1 + chlorine, ClCl | 1.285 |
| ethane, CC + CSc1cc(CO)c(C(C)C)o1 = CSc1cc(CO)c(C(C)(C)C)o1 + methane, C | -0.125 |
| COCC(Cl)C(O)c1ccc(C#N)cc1 + hydrogen chloride, Cl = COCCC(O)c1ccc(C#N)cc1 + chlorine, ClCl | 1.230 |
| CC(=O)OC(CS)c1ccc([N+](=O)[O-])cc1 + water, O = CC(=O)OC(CS)c1ccccc1 + nitric acid, O[N+](=O)[O-] | 1.309 |
| O=[N+]([O-])c1cc2c(Cl)cccc2cc1Cl + hydrogen chloride, Cl = O=[N+]([O-])c1ccc2cccc(Cl)c2c1 + chlorine, ClCl | 0.947 |